# Tautomers, calculated (gas phase, 298.15 K, from a machine-learned potential, ±0.9 kcal/mol)

tautomer A	tautomer B	ΔH (A to B) (kcal/mol)	ΔG (A to B) (kcal/mol)	B at equilibrium (%)
C#CC(=O)c1ccc(CN=c2nccc(C(=O)O)[nH]2)cc1	C#CC(=O)c1ccc(CNc2nccc(C(=O)O)n2)cc1	-18.7	-18.4	>99
C#CC(=O)c1ccc(CN=c2nc(C(=O)O)cc[nH]2)cc1	C#CC(=O)c1ccc(CNc2nccc(C(=O)O)n2)cc1	-16.8	-16.8	>99